## Heats of reaction (calculated, isolated molecules, 298.15 K, ±5 kJ/mol)

reaction	reaction enthalpy (kJ/mol)	ΔG (kJ/mol)
CC(=O)Nc1c[nH]c2cc(C#N)ccc12 + O[N+](=O)[O-] ⇌ CC(=O)Nc1c[nH]c2c([N+](=O)[O-])c(C#N)ccc12 + O	-109.6	-101.9
C#Cc1cccc(NC(=O)Nc2cc(F)c(C=O)nc2CC)c1 + OO ⇌ C#Cc1cccc(NC(=O)Nc2cc(F)c(C(=O)O)nc2CC)c1 + O	-344.5	-340.5